Calculated positions (Å), relaxed molecules. Atoms in the order of the SMILES, hydrogens last

atom x y z
C1 0.66 2.63 -2.70
O2 0.79 1.79 -1.55
C3 -0.33 1.14 -1.21
O4 -1.37 1.25 -1.81
C5 -0.13 0.31 0.02
C6 -1.26 -0.07 0.66
C7 -1.32 -0.82 1.94
C8 -2.55 -1.66 2.13
O9 -0.44 -0.75 2.77
C10 1.25 -0.03 0.45
C11 2.14 -0.79 -0.50
C12 1.63 -1.44 0.75
H13 1.63 3.09 -2.84
H14 0.38 2.04 -3.57
H15 -0.10 3.39 -2.52
H16 -2.20 0.20 0.19
H17 -3.43 -1.02 2.14
H18 -2.49 -2.20 3.07
H19 -2.67 -2.36 1.30
H20 1.74 0.73 1.04
H21 1.71 -1.10 -1.44
H22 3.18 -0.50 -0.55
H23 2.32 -1.61 1.57
H24 0.87 -2.20 0.64

Bonds of each atom but hydrogen, with their lengths:
C1: O2 1.43, H13 1.08, H14 1.09, H15 1.09
O2: C1 1.43, C3 1.34
C3: O2 1.34, O4 1.21, C5 1.50
O4: C3 1.21
C5: C3 1.50, C6 1.35, C10 1.48
C6: C5 1.35, C7 1.48, H16 1.09
C7: C6 1.48, C8 1.50, O9 1.21
C8: C7 1.50, H17 1.09, H18 1.09, H19 1.09
O9: C7 1.21
C10: C5 1.48, C11 1.51, C12 1.49, H20 1.08
C11: C10 1.51, C12 1.50, H21 1.08, H22 1.08
C12: C10 1.49, C11 1.50, H23 1.09, H24 1.08

Double bonds: C3=O4, C5=C6, C7=O9

C5=C6 E: C3 and C7 on opposite sides

SMILES: COC(=O)/C(=C/C(C)=O)C1CC1


atom x y z
C1 -3.28 -4.23 -0.21
O2 -3.04 -3.25 -1.19
C3 -1.83 -2.63 -1.15
C4 -1.61 -1.66 -2.14
C5 -0.41 -0.97 -2.18
C6 0.61 -1.23 -1.26
C7 1.89 -0.43 -1.28
C8 1.72 0.96 -0.67
C9 1.25 0.95 0.78
Cl10 2.50 0.16 1.81
C11 0.95 2.33 1.28
C12 -0.37 2.74 1.43
C13 -0.63 4.04 1.83
N14 0.32 4.94 2.08
C15 1.58 4.54 1.93
C16 1.95 3.26 1.54
C17 0.38 -2.20 -0.29
C18 -0.83 -2.90 -0.23
H19 -3.24 -3.81 0.80
H20 -4.27 -4.61 -0.40
H21 -2.56 -5.05 -0.28
H22 -2.40 -1.46 -2.85
H23 -0.26 -0.22 -2.95
H24 2.23 -0.32 -2.31
H25 2.67 -0.97 -0.74
H26 2.65 1.52 -0.74
H27 0.96 1.52 -1.24
H28 0.37 0.32 0.88
H29 -1.18 2.05 1.24
H30 -1.65 4.38 1.95
H31 2.34 5.28 2.15
H32 2.99 2.99 1.46
H33 1.15 -2.41 0.44
H34 -0.96 -3.65 0.54

Bonds of each atom but hydrogen, with their lengths:
C1: O2 1.41, H19 1.09, H20 1.08, H21 1.09
O2: C1 1.41, C3 1.36
C3: O2 1.36, C4 1.40, C18 1.39
C4: C3 1.40, C5 1.38, H22 1.08
C5: C4 1.38, C6 1.40, H23 1.09
C6: C5 1.40, C7 1.51, C17 1.39
C7: C6 1.51, C8 1.53, H24 1.09, H25 1.09
C8: C7 1.53, C9 1.52, H26 1.09, H27 1.10
C9: C8 1.52, Cl10 1.80, C11 1.50, H28 1.09
Cl10: C9 1.80
C11: C9 1.50, C12 1.39, C16 1.39
C12: C11 1.39, C13 1.38, H29 1.08
C13: C12 1.38, N14 1.33, H30 1.08
N14: C13 1.33, C15 1.33
C15: N14 1.33, C16 1.39, H31 1.08
C16: C11 1.39, C15 1.39, H32 1.08
C17: C6 1.39, C18 1.40, H33 1.08
C18: C3 1.39, C17 1.40, H34 1.08

Aromatic bonds: C3:C4, C3:C18, C4:C5, C5:C6, C6:C17, C11:C12, C11:C16, C12:C13, C13:N14, N14:C15, C15:C16, C17:C18

C9 [C@@H]: H28, Cl10, C11 clockwise seen from C8

SMILES: COc1ccc(CC[C@@H](Cl)c2ccncc2)cc1


atom x y z
C1 0.94 -7.65 -0.30
O2 0.96 -6.36 0.31
C3 0.56 -5.36 -0.49
O4 0.22 -5.53 -1.64
C5 0.60 -4.07 0.21
C6 0.24 -2.94 -0.43
C7 0.25 -1.63 0.17
C8 -0.12 -0.52 -0.50
C9 -0.12 0.80 0.08
C10 -0.48 1.90 -0.62
C11 -0.50 3.27 -0.12
C12 -0.83 4.30 -1.01
C13 -0.85 5.62 -0.61
C14 -0.53 5.95 0.71
C15 -0.55 7.31 1.14
N16 -0.56 8.42 1.48
C17 -0.20 4.93 1.61
C18 -0.18 3.61 1.20
H19 1.27 -8.34 0.47
H20 -0.06 -7.90 -0.63
H21 1.61 -7.68 -1.15
H22 0.94 -4.06 1.24
H23 -0.09 -3.03 -1.46
H24 0.57 -1.55 1.20
H25 -0.45 -0.61 -1.53
H26 0.21 0.88 1.11
H27 -0.79 1.77 -1.65
H28 -1.08 4.05 -2.04
H29 -1.11 6.41 -1.31
H30 0.04 5.19 2.64
H31 0.07 2.84 1.92

Bonds of each atom but hydrogen, with their lengths:
C1: O2 1.43, H19 1.09, H20 1.08, H21 1.08
O2: C1 1.43, C3 1.34
C3: O2 1.34, O4 1.21, C5 1.47
O4: C3 1.21
C5: C3 1.47, C6 1.35, H22 1.08
C6: C5 1.35, C7 1.44, H23 1.09
C7: C6 1.44, C8 1.35, H24 1.08
C8: C7 1.35, C9 1.44, H25 1.09
C9: C8 1.44, C10 1.35, H26 1.08
C10: C9 1.35, C11 1.46, H27 1.08
C11: C10 1.46, C12 1.40, C18 1.40
C12: C11 1.40, C13 1.38, H28 1.09
C13: C12 1.38, C14 1.40, H29 1.09
C14: C13 1.40, C15 1.43, C17 1.40
C15: C14 1.43, N16 1.16
N16: C15 1.16
C17: C14 1.40, C18 1.38, H30 1.09
C18: C11 1.40, C17 1.38, H31 1.08

Double bonds: C3=O4, C5=C6, C7=C8, C9=C10
Triple bond: C15#N16
Aromatic bonds: C11:C12, C11:C18, C12:C13, C13:C14, C14:C17, C17:C18

C5=C6 E: C3 and C7 on opposite sides
C7=C8 E: C6 and C9 on opposite sides
C9=C10 E: C8 and C11 on opposite sides

SMILES: COC(=O)/C=C/C=C/C=C/c1ccc(C#N)cc1


atom x y z
C1 0.35 3.22 0.93
S2 1.75 2.70 -0.08
C3 1.48 0.95 -0.05
C4 1.79 0.17 -1.30
C5 0.37 0.35 -0.87
C6 -0.41 -0.80 -0.33
C7 -1.17 -0.67 0.83
C8 -1.90 -1.75 1.29
N9 -1.93 -2.94 0.68
C10 -1.21 -3.06 -0.43
C11 -0.44 -2.03 -0.97
H12 0.37 4.31 0.96
H13 0.44 2.84 1.94
H14 -0.58 2.89 0.48
H15 1.70 0.45 0.89
H16 2.24 -0.81 -1.16
H17 2.14 0.73 -2.15
H18 -0.21 1.07 -1.45
H19 -1.18 0.27 1.38
H20 -2.49 -1.67 2.20
H21 -1.24 -4.02 -0.92
H22 0.13 -2.19 -1.88

Bonds of each atom but hydrogen, with their lengths:
C1: S2 1.80, H12 1.09, H13 1.08, H14 1.08
S2: C1 1.80, C3 1.77
C3: S2 1.77, C4 1.51, C5 1.50, H15 1.09
C4: C3 1.51, C5 1.49, H16 1.09, H17 1.08
C5: C3 1.50, C4 1.49, C6 1.49, H18 1.09
C6: C5 1.49, C7 1.39, C11 1.39
C7: C6 1.39, C8 1.38, H19 1.09
C8: C7 1.38, N9 1.34, H20 1.09
N9: C8 1.34, C10 1.33
C10: N9 1.33, C11 1.39, H21 1.08
C11: C6 1.39, C10 1.39, H22 1.09

Aromatic bonds: C6:C7, C6:C11, C7:C8, C8:N9, N9:C10, C10:C11

SMILES: CS[C@@H]1C[C@H]1c1ccncc1


atom x y z
C1 1.14 -2.10 -1.31
C2 1.95 -1.04 -1.22
C3 2.04 -0.16 -0.01
Si4 3.68 -0.41 0.90
O5 2.00 1.23 -0.36
C6 0.75 1.64 -0.91
C7 -0.36 1.56 0.08
C8 -1.42 0.76 -0.07
C9 -2.54 0.64 0.87
C10 -3.92 0.39 0.33
C11 -3.20 -0.71 1.04
H12 1.15 -2.75 -2.17
H13 0.46 -2.35 -0.50
H14 2.62 -0.80 -2.03
H15 1.22 -0.40 0.67
H16 3.76 0.52 2.04
H17 3.74 -1.80 1.38
H18 4.80 -0.16 -0.03
H19 0.92 2.67 -1.23
H20 0.51 1.03 -1.79
H21 -0.27 2.18 0.97
H22 -1.47 0.13 -0.96
H23 -2.47 1.26 1.76
H24 -4.02 0.31 -0.75
H25 -4.75 0.87 0.83
H26 -3.53 -0.98 2.03
H27 -2.81 -1.52 0.45

Bonds of each atom but hydrogen, with their lengths:
C1: C2 1.34, H12 1.08, H13 1.09
C2: C1 1.34, C3 1.50, H14 1.08
C3: C2 1.50, Si4 1.89, O5 1.43, H15 1.09
Si4: C3 1.89, H16 1.47, H17 1.47, H18 1.48
O5: C3 1.43, C6 1.43
C6: O5 1.43, C7 1.49, H19 1.09, H20 1.10
C7: C6 1.49, C8 1.34, H21 1.09
C8: C7 1.34, C9 1.47, H22 1.09
C9: C8 1.47, C10 1.50, C11 1.51, H23 1.09
C10: C9 1.50, C11 1.49, H24 1.09, H25 1.08
C11: C9 1.51, C10 1.49, H26 1.08, H27 1.08

Double bonds: C1=C2, C7=C8

C3 [C@@H]: H15, Si4, O5 clockwise seen from C2
C7=C8 E: C6 and C9 on opposite sides

SMILES: C=C[C@@H]([SiH3])OC/C=C/C1CC1


atom x y z
C1 1.26 3.45 -0.99
O2 1.75 2.44 -0.13
C3 1.01 1.27 -0.24
C4 -0.09 1.07 0.75
C5 1.21 0.31 0.87
C6 -0.10 -0.43 0.80
P7 -0.58 -1.45 -0.64
C8 0.07 -3.06 -0.04
C9 -2.35 -1.67 -0.20
H10 1.34 3.14 -2.04
H11 0.21 3.68 -0.77
H12 1.87 4.33 -0.83
H13 0.89 0.92 -1.27
H14 -0.50 1.78 1.45
H15 1.93 0.35 1.66
H16 -0.41 -0.84 1.76
H17 -0.26 -3.86 -0.70
H18 -0.26 -3.28 0.98
H19 1.16 -3.03 -0.06
H20 -2.87 -0.72 -0.34
H21 -2.48 -2.00 0.83
H22 -2.80 -2.40 -0.87

Bonds of each atom but hydrogen, with their lengths:
C1: O2 1.41, H10 1.10, H11 1.10, H12 1.08
O2: C1 1.41, C3 1.39
C3: O2 1.39, C4 1.49, C5 1.48, H13 1.09
C4: C3 1.49, C5 1.51, C6 1.50, H14 1.08
C5: C3 1.48, C4 1.51, C6 1.51, H15 1.07
C6: C4 1.50, C5 1.51, P7 1.83, H16 1.09
P7: C6 1.83, C8 1.84, C9 1.84
C8: P7 1.84, H17 1.09, H18 1.09, H19 1.09
C9: P7 1.84, H20 1.09, H21 1.09, H22 1.09

SMILES: CO[C@@H]1[C@@H]2[C@H]1[C@@H]2P(C)C


atom x y z
O1 -2.79 -0.11 -0.85
C2 -2.59 -1.06 -1.57
O3 -3.42 -1.40 -2.57
C4 -1.42 -1.99 -1.49
C5 -0.54 -1.66 -0.30
O6 -0.57 -2.36 0.69
C7 0.35 -0.45 -0.42
C8 0.93 0.00 0.91
O9 1.77 -1.00 1.46
C10 1.74 1.25 0.74
C11 1.02 2.57 0.75
C12 1.89 2.18 1.91
H13 -4.15 -0.76 -2.56
H14 -0.86 -1.91 -2.42
H15 -1.78 -3.01 -1.40
H16 1.16 -0.71 -1.11
H17 -0.22 0.35 -0.88
H18 0.10 0.22 1.59
H19 1.21 -1.77 1.60
H20 2.59 1.15 0.08
H21 -0.05 2.55 0.89
H22 1.38 3.35 0.09
H23 1.40 1.89 2.83
H24 2.83 2.69 2.03

Bonds of each atom but hydrogen, with their lengths:
O1: C2 1.21
C2: O1 1.21, O3 1.34, C4 1.50
O3: C2 1.34, H13 0.97
C4: C2 1.50, C5 1.52, H14 1.09, H15 1.09
C5: C4 1.52, O6 1.21, C7 1.51
O6: C5 1.21
C7: C5 1.51, C8 1.52, H16 1.10, H17 1.08
C8: C7 1.52, O9 1.42, C10 1.50, H18 1.10
O9: C8 1.42, H19 0.96
C10: C8 1.50, C11 1.50, C12 1.50, H20 1.08
C11: C10 1.50, C12 1.50, H21 1.08, H22 1.08
C12: C10 1.50, C11 1.50, H23 1.08, H24 1.08

Double bonds: O1=C2, C5=O6

C8 [C@@H]: H18, O9, C10 clockwise seen from C7

SMILES: O=C(O)CC(=O)C[C@@H](O)C1CC1